Conformers (computed, gas phase, atoms numbered as in the SMILES, hydrogens last, from a machine-learned potential, ±0.4 kJ/mol):

N#C[C@@]1(N[C@@H]2CCC[C@@H]3CCN[C@@H]32)CCC[C@H]1C(=O)CCl:

{"conformer": "1", "shape": "C2-C3-N4-C5 -51°; C3-N4-C5-C6 -127°; C16-C17-C18-O19 21°; C17-C18-C20-Cl21 50°; N4 on C5 equatorial; C10 on C9 equatorial; N12 on C13 axial", "delta_e_kj_per_mol": 0.0}
{"conformer": "2", "shape": "C2-C3-N4-C5 58°; C3-N4-C5-C6 -156°; C16-C17-C18-O19 134°; C17-C18-C20-Cl21 -53°; N4 on C5 equatorial; C10 on C9 equatorial; N12 on C13 axial; hydrogen bond N4-H···O19 2.22 Å", "delta_e_kj_per_mol": 1.0}
{"conformer": "3", "shape": "C2-C3-N4-C5 73°; C3-N4-C5-C6 -56°; C16-C17-C18-O19 131°; C17-C18-C20-Cl21 -48°; N4 on C5 equatorial; C10 on C9 equatorial; N12 on C13 axial", "delta_e_kj_per_mol": 1.9}
{"conformer": "4", "shape": "C2-C3-N4-C5 43°; C3-N4-C5-C6 -166°; C16-C17-C18-O19 140°; C17-C18-C20-Cl21 -170°; N4 on C5 equatorial; C10 on C9 equatorial; N12 on C13 axial; hydrogen bond N4-H···O19 2.18 Å", "delta_e_kj_per_mol": 8.3}

CC(C)(C)CC(=O)OC(F)(F)F:

{"conformer": "1", "shape": "C1-C2-C5-C6 56°; C2-C5-C6-O7 79°; C5-C6-O8-C9 176°; C6-O8-C9-F10 62°", "delta_e_kj_per_mol": 0.0}
{"conformer": "2", "shape": "C1-C2-C5-C6 62°; C2-C5-C6-O7 0°; C5-C6-O8-C9 180°; C6-O8-C9-F10 61°", "delta_e_kj_per_mol": 0.5}
{"conformer": "3", "shape": "C1-C2-C5-C6 53°; C2-C5-C6-O7 47°; C5-C6-O8-C9 -179°; C6-O8-C9-F10 -62°", "delta_e_kj_per_mol": 2.7}

CC(C)[C@@H]1C[C@@H](C2CC2)CCC1=O:

{"conformer": "1", "shape": "C1-C2-C4-C5 -56°; C5-C6-C7-C8 -84°", "delta_e_kj_per_mol": 0.0}
{"conformer": "2", "shape": "C1-C2-C4-C5 52°; C5-C6-C7-C8 -82°", "delta_e_kj_per_mol": 2.4}
{"conformer": "3", "shape": "C1-C2-C4-C5 -170°; C5-C6-C7-C8 -82°", "delta_e_kj_per_mol": 5.7}
{"conformer": "4", "shape": "C1-C2-C4-C5 -173°; C5-C6-C7-C8 -83°", "delta_e_kj_per_mol": 11.0}
{"conformer": "5", "shape": "C1-C2-C4-C5 -174°; C5-C6-C7-C8 -83°", "delta_e_kj_per_mol": 12.6}

CC(C)[C@@H]1C[C@H](C2CC2)CCC1=O:

{"conformer": "1", "shape": "C1-C2-C4-C5 52°; C5-C6-C7-C8 154°", "delta_e_kj_per_mol": 0.0}
{"conformer": "2", "shape": "C1-C2-C4-C5 -168°; C5-C6-C7-C8 153°", "delta_e_kj_per_mol": 0.1}
{"conformer": "3", "shape": "C1-C2-C4-C5 -73°; C5-C6-C7-C8 29°", "delta_e_kj_per_mol": 7.1}
{"conformer": "4", "shape": "C1-C2-C4-C5 -170°; C5-C6-C7-C8 -79°", "delta_e_kj_per_mol": 7.3}
{"conformer": "5", "shape": "C1-C2-C4-C5 -169°; C5-C6-C7-C8 27°", "delta_e_kj_per_mol": 7.4}

NC[C@@H](CO)CCCl:

{"conformer": "1", "shape": "H9-N1-C2-C3 165°; N1-C2-C3-C4 -63°; C2-C3-C4-O5 70°; C3-C4-O5-H16 -45°; C2-C3-C6-C7 60°; hydrogen bond O5-H···N1 1.98 Å", "delta_e_kj_per_mol": 0.0}
{"conformer": "2", "shape": "H9-N1-C2-C3 73°; N1-C2-C3-C4 61°; C2-C3-C4-O5 -68°; C3-C4-O5-H16 46°; C2-C3-C6-C7 169°; hydrogen bond O5-H···N1 1.95 Å", "delta_e_kj_per_mol": 2.1}
{"conformer": "3", "shape": "H9-N1-C2-C3 -72°; N1-C2-C3-C4 -64°; C2-C3-C4-O5 69°; C3-C4-O5-H16 -47°; C2-C3-C6-C7 59°; hydrogen bond O5-H···N1 2.01 Å", "delta_e_kj_per_mol": 3.4}
{"conformer": "4", "shape": "H9-N1-C2-C3 -177°; N1-C2-C3-C4 -77°; C2-C3-C4-O5 62°; C3-C4-O5-H16 72°; C2-C3-C6-C7 52°; hydrogen bond N1-H···O5 2.29 Å", "delta_e_kj_per_mol": 6.6}
{"conformer": "5", "shape": "H9-N1-C2-C3 -171°; N1-C2-C3-C4 63°; C2-C3-C4-O5 66°; C3-C4-O5-H16 -167°; C2-C3-C6-C7 62°", "delta_e_kj_per_mol": 11.0}

OC[C@@H]1N[C@H]1Oc1ccccc1:

{"conformer": "1", "shape": "H13-O1-C2-C3 -45°; O1-C2-C3-N4 33°; N4-C5-O6-C7 -84°; C5-O6-C7-C8 -170°; hydrogen bond O1-H···N4 2.21 Å", "delta_e_kj_per_mol": 0.0}
{"conformer": "2", "shape": "H13-O1-C2-C3 -46°; O1-C2-C3-N4 35°; N4-C5-O6-C7 156°; C5-O6-C7-C8 -2°; hydrogen bond O1-H···N4 2.23 Å", "delta_e_kj_per_mol": 3.1}
{"conformer": "3", "shape": "H13-O1-C2-C3 56°; O1-C2-C3-N4 -69°; N4-C5-O6-C7 -84°; C5-O6-C7-C8 -169°", "delta_e_kj_per_mol": 4.0}
{"conformer": "4", "shape": "H13-O1-C2-C3 54°; O1-C2-C3-N4 -67°; N4-C5-O6-C7 159°; C5-O6-C7-C8 174°", "delta_e_kj_per_mol": 7.6}